# Calculated geometry (gas phase, Å, at the energy minimum)

## CC(C)(C)[C@H]1C[C@H](/N=N/c2cnc(O)c(S(=O)(=O)CC(F)F)n2)C1, C14H20F2N4O3S

Rotational constants (GHz): 0.462, 0.076, 0.073

44
C14H20F2N4O3S
C 3.736 2.067 -1.160
C 3.470 1.691 -2.617
C 3.357 2.966 -3.451
C 4.637 0.855 -3.139
C 2.179 0.882 -2.790
C 2.008 -0.363 -1.882
C 0.987 0.414 -1.023
N -0.247 -0.308 -0.784
N -0.548 -0.368 0.425
C -1.770 -1.068 0.651
C -2.761 -1.259 -0.324
N -3.898 -1.881 -0.061
C -4.078 -2.342 1.177
O -5.228 -2.964 1.396
C -3.076 -2.146 2.143
S -3.207 -2.742 3.805
O -4.584 -3.145 3.989
O -2.155 -3.664 4.075
C -2.923 -1.304 4.806
C -4.098 -0.357 4.831
F -3.815 0.656 5.684
F -4.282 0.186 3.601
N -1.945 -1.502 1.886
C 0.894 1.468 -2.147
H 2.938 2.686 -0.749
H 4.663 2.636 -1.089
H 3.844 1.183 -0.530
H 3.193 2.727 -4.503
H 4.272 3.555 -3.378
H 2.529 3.591 -3.113
H 4.485 0.588 -4.186
H 4.750 -0.068 -2.568
H 5.572 1.411 -3.064
H 2.072 0.662 -3.854
H 1.523 -1.186 -2.404
H 2.884 -0.741 -1.359
H 1.391 0.794 -0.086
H -2.617 -0.879 -1.324
H -5.279 -3.202 2.340
H -2.028 -0.810 4.431
H -2.739 -1.700 5.804
H -5.029 -0.826 5.139
H 0.910 2.509 -1.831
H 0.015 1.296 -2.765

## CC(C)(C)[C@@H]1C[C@@H](N[C@H]2C[C@@H](NO)C2)CCCN1, C14H29N3O

Rotational constants (GHz): 0.699, 0.194, 0.166

47
C14H29N3O
C -2.362 2.145 2.443
C -1.176 1.187 2.540
C 0.128 1.961 2.333
C -1.137 0.568 3.936
C -1.290 0.053 1.493
C -1.238 0.543 0.035
C -0.459 -0.371 -0.909
N 0.971 -0.145 -0.685
C 1.832 -0.790 -1.648
C 1.778 -0.401 -3.154
C 3.320 -0.498 -3.157
N 4.144 0.432 -3.906
O 3.635 1.763 -3.703
C 3.309 -0.364 -1.627
C -0.765 -1.863 -0.736
C -2.203 -2.201 -0.345
C -2.475 -2.082 1.159
N -2.486 -0.752 1.750
H -2.249 2.955 3.166
H -2.437 2.594 1.451
H -3.300 1.635 2.667
H 0.304 2.619 3.185
H 0.975 1.279 2.249
H 0.107 2.587 1.441
H -0.268 -0.085 4.040
H -2.030 -0.023 4.125
H -1.061 1.351 4.692
H -0.429 -0.600 1.664
H -2.261 0.650 -0.332
H -0.792 1.537 -0.037
H -0.737 -0.090 -1.938
H 1.149 0.854 -0.726
H 1.746 -1.871 -1.536
H 1.223 -1.035 -3.844
H 1.467 0.639 -3.265
H 3.653 -1.491 -3.464
H 3.978 0.272 -4.894
H 4.410 2.228 -3.380
H 4.014 -0.954 -1.047
H 3.388 0.687 -1.349
H -0.091 -2.261 0.028
H -0.513 -2.377 -1.665
H -2.404 -3.238 -0.626
H -2.914 -1.589 -0.907
H -1.720 -2.672 1.687
H -3.441 -2.538 1.382
H -3.298 -0.250 1.412

## CC(C)(C)[C@@H]1C[C@@H](N[C@H]2C[C@H](NO)C2)CCCN1, C14H29N3O

Rotational constants (GHz): 0.567, 0.236, 0.190

47
C14H29N3O
C 1.432 -1.691 -2.086
C 1.708 -2.118 -0.643
C 1.257 -3.577 -0.511
C 3.211 -2.036 -0.373
C 0.891 -1.237 0.335
C 1.162 0.253 0.155
C 0.387 1.213 1.063
N -1.061 1.052 0.924
C -1.574 1.393 -0.379
C -3.100 1.549 -0.491
C -2.871 2.712 -1.479
N -2.891 2.180 -2.832
O -2.651 3.285 -3.724
C -1.429 2.831 -0.957
C 0.787 1.105 2.535
C 0.132 -0.018 3.342
C 0.019 -1.360 2.620
N 1.145 -1.631 1.724
H 0.359 -1.655 -2.286
H 1.855 -0.714 -2.312
H 1.878 -2.409 -2.774
H 1.732 -4.183 -1.283
H 1.527 -4.022 0.448
H 0.175 -3.661 -0.632
H 3.446 -2.309 0.654
H 3.743 -2.715 -1.041
H 3.594 -1.031 -0.549
H -0.169 -1.415 0.089
H 0.957 0.531 -0.879
H 2.222 0.445 0.332
H 0.690 2.219 0.731
H -1.517 1.636 1.617
H -1.221 0.664 -1.107
H -3.524 1.914 0.445
H -3.677 0.694 -0.840
H -3.507 3.593 -1.383
H -3.849 1.918 -3.044
H -1.903 2.979 -4.241
H -1.361 3.566 -0.153
H -0.659 3.030 -1.700
H 0.560 2.054 3.029
H 1.871 0.989 2.570
H -0.872 0.280 3.651
H 0.714 -0.143 4.257
H -0.018 -2.154 3.367
H -0.923 -1.385 2.065
H 1.324 -2.623 1.746

## CC(C)(C)[C@@H]1C[C@H](N[C@H]2C[C@@H](NO)C2)CCCN1, C14H29N3O

Rotational constants (GHz): 0.669, 0.191, 0.162

47
C14H29N3O
C 2.417 -2.899 0.892
C 0.973 -2.957 0.402
C 0.932 -2.895 -1.125
C 0.357 -4.291 0.827
C 0.137 -1.792 0.990
C 0.752 -0.417 0.721
C -0.276 0.679 0.446
N 0.431 1.830 -0.119
C -0.421 2.836 -0.707
C 0.288 3.882 -1.585
C -0.930 3.858 -2.520
N -0.684 4.019 -3.941
O 0.101 2.902 -4.400
C -1.340 2.495 -1.917
C -1.049 1.121 1.684
C -1.647 -0.005 2.522
C -0.588 -0.881 3.198
N -0.054 -2.001 2.426
H 2.933 -2.013 0.521
H 2.447 -2.884 1.980
H 2.967 -3.774 0.541
H 1.384 -1.985 -1.519
H -0.096 -2.946 -1.489
H 1.479 -3.739 -1.547
H 0.856 -5.113 0.312
H 0.467 -4.459 1.898
H -0.704 -4.334 0.570
H -0.828 -1.826 0.457
H 1.403 -0.124 1.547
H 1.391 -0.483 -0.160
H -0.999 0.273 -0.281
H 1.061 1.496 -0.841
H -0.997 3.327 0.078
H 1.144 3.427 -2.084
H 0.582 4.827 -1.136
H -1.645 4.639 -2.260
H -1.566 3.893 -4.427
H 0.852 3.337 -4.808
H -2.399 2.313 -1.740
H -0.911 1.679 -2.499
H -1.847 1.801 1.380
H -0.363 1.699 2.310
H -2.321 -0.625 1.924
H -2.261 0.451 3.303
H 0.237 -0.237 3.512
H -0.998 -1.313 4.111
H -0.667 -2.793 2.554